## Calculated bond strengths (gas phase, 298.15 K, machine-learned potential, ±2 kJ/mol)

### CSCOC(=O)NCOC(C)=O

| bond | radicals formed | bond dissociation enthalpy (kJ/mol) |
| --- | --- | --- |
| N-H | CSCOC(=O)[N]COC(C)=O + hydrogen atom ([H]) | 463.0 |
| C-N | CSCO[C]=O + CC(=O)OC[NH] | 432.8 |
| C-O | CSCOC(=O)NC[O] + acetyl radical (C[C]=O) | 419.1 |
| C-N | CSCOC([NH])=O + [CH2]OC(C)=O | 415.5 |
| C-H | CSCOC(=O)N[CH]OC(C)=O + hydrogen atom ([H]) | 414.1 |
| C-H | [CH2]C(=O)OCNC(=O)OCSC + hydrogen atom ([H]) | 408.3 |
| C-O | CSC[O] + CC(=O)OCN[C]=O | 405.7 |
| C-C | CSCOC(=O)NCO[C]=O + methyl radical ([CH3]) | 398.3 |
| C-H | [CH2]SCOC(=O)NCOC(C)=O + hydrogen atom ([H]) | 398.2 |
| C-H | CS[CH]OC(=O)NCOC(C)=O + hydrogen atom ([H]) | 393.6 |
| C-O | [CH2]NC(=O)OCSC + CC([O])=O | 360.3 |
| C-O | [CH2]SC + CC(=O)OCNC([O])=O | 339.4 |
| C-S | methyl radical ([CH3]) + CC(=O)OCNC(=O)OC[S] | 304.9 |
| C-S | C[S] + [CH2]OC(=O)NCOC(C)=O | 299.5 |

### CC#CCSCCOC

| bond | radicals formed | bond dissociation enthalpy (kJ/mol) |
| --- | --- | --- |
| C-C | methyl radical ([CH3]) + [C]#CCSCCOC | 523.6 |
| C-C | [C]#CC + [CH2]SCCOC | 485.8 |
| C-H | [CH2]OCCSCC#CC + hydrogen atom ([H]) | 402.6 |
| C-H | CC#CCSC[CH]OC + hydrogen atom ([H]) | 395.4 |
| C-H | CC#CCS[CH]COC + hydrogen atom ([H]) | 390.5 |
| C-H | [CH2]C#CCSCCOC + hydrogen atom ([H]) | 378.5 |
| C-O | [CH2]CSCC#CC + methoxy radical (C[O]) | 354.2 |
| C-O | CC#CCSCC[O] + methyl radical ([CH3]) | 351.2 |
| C-H | CC#C[CH]SCCOC + hydrogen atom ([H]) | 350.9 |
| C-C | [CH2]SCC#CC + [CH2]OC | 334.7 |
| C-S | CC#CC[S] + [CH2]COC | 317.4 |
| C-S | [CH2]C#CC + COCC[S] | 257.5 |

### O=C(O)CC=NC(=O)CCl

| bond | radicals formed | bond dissociation enthalpy (kJ/mol) |
| --- | --- | --- |
| O-H | [O]C(=O)CC=NC(=O)CCl + hydrogen atom ([H]) | 465.5 |
| C-O | O=[C]CC=NC(=O)CCl + hydroxyl radical ([OH]) | 459.2 |
| C-H | O=C(O)C[C]=NC(=O)CCl + hydrogen atom ([H]) | 418.2 |
| C-H | O=C(O)CC=NC(=O)[CH]Cl + hydrogen atom ([H]) | 377.4 |
| C-H | O=C(O)[CH]C=NC(=O)CCl + hydrogen atom ([H]) | 369.4 |
| C-C | [CH2]C(=O)O + [CH]=NC(=O)CCl | 366.4 |
| C-C | O=[C]O + [CH2]C=NC(=O)CCl | 333.7 |
| C-N | [N]=CCC(=O)O + O=[C]CCl | 318.3 |
| C-Cl | [CH2]C(=O)N=CCC(=O)O + chlorine atom ([Cl]) | 318.0 |
| C-C | O=[C]N=CCC(=O)O + [CH2]Cl | 282.7 |